Enthalpies of homolysis (computed, gas phase, 298.15 K, some bonds left out, ±2 kJ/mol):

O=C(O)CNc1cccc(CO)c1

bond,radicals formed,enthalpy of homolysis (kJ/mol)
C-H,O=C(O)CNc1cc[c]c(CO)c1 + [H] (hydrogen atom),476.2
C-H,O=C(O)CNc1[c]c(CO)ccc1 + [H] (hydrogen atom),475.0
C-H,O=C(O)CNc1[c]ccc(CO)c1 + [H] (hydrogen atom),474.0
C-H,O=C(O)CNc1c[c]cc(CO)c1 + [H] (hydrogen atom),470.5
C-O,O=[C]CNc1cccc(CO)c1 + [OH] (hydroxyl radical),463.2
O-H,[O]Cc1cccc(NCC(=O)O)c1 + [H] (hydrogen atom),438.2
C-N,[NH]CC(=O)O + OCc1c[c]ccc1,423.0
C-C,O=C(O)CNc1c[c]ccc1 + [CH2]O,415.3
N-H,O=C(O)C[N]c1cccc(CO)c1 + [H] (hydrogen atom),383.9
C-C,O=[C]O + [CH2]Nc1cccc(CO)c1,350.9
C-H,O=C(O)CNc1cccc([CH]O)c1 + [H] (hydrogen atom),348.4
C-O,[CH2]c1cccc(NCC(=O)O)c1 + [OH] (hydroxyl radical),341.5
C-H,O=C(O)[CH]Nc1cccc(CO)c1 + [H] (hydrogen atom),328.4
C-N,[CH2]C(=O)O + [NH]c1cccc(CO)c1,290.6

O=C(O)CNc1cccc(Cc2ccccc2)c1

bond,radicals formed,enthalpy of homolysis (kJ/mol)
C-H,O=C(O)CNc1cc[c]c(Cc2ccccc2)c1 + [H] (hydrogen atom),475.7
C-H,O=C(O)CNc1[c]ccc(Cc2ccccc2)c1 + [H] (hydrogen atom),475.2
C-H,O=C(O)CNc1cccc(Cc2cc[c]cc2)c1 + [H] (hydrogen atom),471.8
C-H,O=C(O)CNc1cccc(Cc2[c]cccc2)c1 + [H] (hydrogen atom),471.2
C-H,O=C(O)CNc1cccc(Cc2c[c]ccc2)c1 + [H] (hydrogen atom),471.0
C-H,O=C(O)CNc1c[c]cc(Cc2ccccc2)c1 + [H] (hydrogen atom),470.4
C-H,O=C(O)CNc1[c]c(Cc2ccccc2)ccc1 + [H] (hydrogen atom),467.8
C-O,O=[C]CNc1cccc(Cc2ccccc2)c1 + [OH] (hydroxyl radical),459.4
C-N,[NH]CC(=O)O + [c]1cccc(Cc2ccccc2)c1,424.3
C-C,[CH2]c1cccc(NCC(=O)O)c1 + [c]1ccccc1 (phenyl radical),381.3
C-C,O=C(O)CNc1c[c]ccc1 + [CH2]c1ccccc1 (benzyl radical),381.2
N-H,O=C(O)C[N]c1cccc(Cc2ccccc2)c1 + [H] (hydrogen atom),366.9
C-C,O=[C]O + [CH2]Nc1cccc(Cc2ccccc2)c1,352.4
C-H,O=C(O)CNc1cccc([CH]c2ccccc2)c1 + [H] (hydrogen atom),351.8
C-H,O=C(O)[CH]Nc1cccc(Cc2ccccc2)c1 + [H] (hydrogen atom),328.7
C-N,[CH2]C(=O)O + [NH]c1cccc(Cc2ccccc2)c1,291.1

O=C(O)CNc1cccc(Cl)c1

bond,radicals formed,enthalpy of homolysis (kJ/mol)
C-H,O=C(O)CNc1cc[c]c(Cl)c1 + [H] (hydrogen atom),483.7
C-H,O=C(O)CNc1[c]c(Cl)ccc1 + [H] (hydrogen atom),479.4
C-H,O=C(O)CNc1[c]ccc(Cl)c1 + [H] (hydrogen atom),475.4
C-H,O=C(O)CNc1c[c]cc(Cl)c1 + [H] (hydrogen atom),471.6
C-O,O=[C]CNc1cccc(Cl)c1 + [OH] (hydroxyl radical),464.1
C-N,[NH]CC(=O)O + Clc1c[c]ccc1,424.1
C-Cl,O=C(O)CNc1c[c]ccc1 + [Cl] (chlorine atom),406.3
N-H,O=C(O)C[N]c1cccc(Cl)c1 + [H] (hydrogen atom),374.2
C-C,O=[C]O + [CH2]Nc1cccc(Cl)c1,351.1
C-H,O=C(O)[CH]Nc1cccc(Cl)c1 + [H] (hydrogen atom),331.1
C-N,[CH2]C(=O)O + [NH]c1cccc(Cl)c1,293.8

O=C(O)CNc1cccc([N+](=O)[O-])c1

bond,radicals formed,enthalpy of homolysis (kJ/mol)
C-H,O=C(O)CNc1cc[c]c([N+](=O)[O-])c1 + [H] (hydrogen atom),487.8
C-H,O=C(O)CNc1[c]c([N+](=O)[O-])ccc1 + [H] (hydrogen atom),483.8
C-H,O=C(O)CNc1[c]ccc([N+](=O)[O-])c1 + [H] (hydrogen atom),476.0
C-H,O=C(O)CNc1c[c]cc([N+](=O)[O-])c1 + [H] (hydrogen atom),474.0
C-O,O=[C]CNc1cccc([N+](=O)[O-])c1 + [OH] (hydroxyl radical),465.0
C-N,[NH]CC(=O)O + O=[N+]([O-])c1c[c]ccc1,428.6
N-H,O=C(O)C[N]c1cccc([N+](=O)[O-])c1 + [H] (hydrogen atom),382.9
C-C,O=[C]O + [CH2]Nc1cccc([N+](=O)[O-])c1,352.1
C-H,O=C(O)[CH]Nc1cccc([N+](=O)[O-])c1 + [H] (hydrogen atom),335.0
C-N,O=C(O)CNc1c[c]ccc1 + O=[N+][O-],310.4
C-N,[CH2]C(=O)O + [NH]c1cccc([N+](=O)[O-])c1,299.6

O=C(O)c1cccc(NCBr)c1

bond,radicals formed,enthalpy of homolysis (kJ/mol)
C-H,O=C(O)c1[c]ccc(NCBr)c1 + [H] (hydrogen atom),480.6
C-H,O=C(O)c1[c]c(NCBr)ccc1 + [H] (hydrogen atom),477.8
C-H,O=C(O)c1c[c]cc(NCBr)c1 + [H] (hydrogen atom),473.1
C-H,O=C(O)c1cc[c]c(NCBr)c1 + [H] (hydrogen atom),472.8
C-O,O=[C]c1cccc(NCBr)c1 + [OH] (hydroxyl radical),459.2
O-H,[O]C(=O)c1cccc(NCBr)c1 + [H] (hydrogen atom),458.8
C-C,O=[C]O + BrCNc1c[c]ccc1,447.5
C-N,O=C(O)c1c[c]ccc1 + [NH]CBr,435.2
C-H,O=C(O)c1cccc(N[CH]Br)c1 + [H] (hydrogen atom),402.8
N-H,O=C(O)c1cccc([N]CBr)c1 + [H] (hydrogen atom),388.9
C-N,[NH]c1cccc(C(=O)O)c1 + [CH2]Br,323.4
C-Br,[CH2]Nc1cccc(C(=O)O)c1 + [Br] (bromine atom),272.3

O=C(O)c1cccc(NCC(F)(F)F)c1

bond,radicals formed,enthalpy of homolysis (kJ/mol)
C-F,O=C(O)c1cccc(NC[C](F)F)c1 + [F] (fluorine atom),530.0
C-H,O=C(O)c1[c]ccc(NCC(F)(F)F)c1 + [H] (hydrogen atom),480.4
C-H,O=C(O)c1[c]c(NCC(F)(F)F)ccc1 + [H] (hydrogen atom),473.7
C-H,O=C(O)c1c[c]cc(NCC(F)(F)F)c1 + [H] (hydrogen atom),472.5
C-H,O=C(O)c1cc[c]c(NCC(F)(F)F)c1 + [H] (hydrogen atom),469.3
C-O,O=[C]c1cccc(NCC(F)(F)F)c1 + [OH] (hydroxyl radical),457.9
O-H,[O]C(=O)c1cccc(NCC(F)(F)F)c1 + [H] (hydrogen atom),457.5
C-C,O=[C]O + FC(F)(F)CNc1c[c]ccc1,447.3
C-N,O=C(O)c1c[c]ccc1 + [NH]CC(F)(F)F,423.0
C-H,O=C(O)c1cccc(N[CH]C(F)(F)F)c1 + [H] (hydrogen atom),378.6
C-C,[CH2]Nc1cccc(C(=O)O)c1 + F[C](F)F,374.9
N-H,O=C(O)c1cccc([N]CC(F)(F)F)c1 + [H] (hydrogen atom),371.0
C-N,[NH]c1cccc(C(=O)O)c1 + [CH2]C(F)(F)F,312.2

O=C(O)c1cccc(NCCc2ccccc2)c1

bond,radicals formed,enthalpy of homolysis (kJ/mol)
C-H,O=C(O)c1[c]ccc(NCCc2ccccc2)c1 + [H] (hydrogen atom),480.5
C-H,O=C(O)c1[c]c(NCCc2ccccc2)ccc1 + [H] (hydrogen atom),475.3
C-H,O=C(O)c1cccc(NCCc2cc[c]cc2)c1 + [H] (hydrogen atom),472.5
C-H,O=C(O)c1c[c]cc(NCCc2ccccc2)c1 + [H] (hydrogen atom),471.5
C-H,O=C(O)c1cc[c]c(NCCc2ccccc2)c1 + [H] (hydrogen atom),471.2
C-H,O=C(O)c1cccc(NCCc2c[c]ccc2)c1 + [H] (hydrogen atom),470.8
C-H,O=C(O)c1cccc(NCCc2[c]cccc2)c1 + [H] (hydrogen atom),470.4
C-O,O=[C]c1cccc(NCCc2ccccc2)c1 + [OH] (hydroxyl radical),457.6
O-H,[O]C(=O)c1cccc(NCCc2ccccc2)c1 + [H] (hydrogen atom),456.5
C-C,O=[C]O + [c]1cccc(NCCc2ccccc2)c1,448.4
C-C,[CH2]CNc1cccc(C(=O)O)c1 + [c]1ccccc1 (phenyl radical),438.0
C-N,O=C(O)c1c[c]ccc1 + [NH]CCc1ccccc1,430.7
C-H,O=C(O)c1cccc(N[CH]Cc2ccccc2)c1 + [H] (hydrogen atom),383.7
N-H,O=C(O)c1cccc([N]CCc2ccccc2)c1 + [H] (hydrogen atom),379.2
C-H,O=C(O)c1cccc(NC[CH]c2ccccc2)c1 + [H] (hydrogen atom),377.5
C-N,[NH]c1cccc(C(=O)O)c1 + [CH2]Cc1ccccc1,320.9
C-C,[CH2]Nc1cccc(C(=O)O)c1 + [CH2]c1ccccc1 (benzyl radical),295.6

O=C(O)c1cccc(NCO)c1

bond,radicals formed,enthalpy of homolysis (kJ/mol)
C-H,O=C(O)c1[c]ccc(NCO)c1 + [H] (hydrogen atom),479.2
C-H,O=C(O)c1c[c]cc(NCO)c1 + [H] (hydrogen atom),472.4
C-H,O=C(O)c1[c]c(NCO)ccc1 + [H] (hydrogen atom),471.8
C-H,O=C(O)c1cc[c]c(NCO)c1 + [H] (hydrogen atom),468.5
C-O,O=[C]c1cccc(NCO)c1 + [OH] (hydroxyl radical),457.4
O-H,[O]C(=O)c1cccc(NCO)c1 + [H] (hydrogen atom),456.4
C-C,O=[C]O + OCNc1c[c]ccc1,446.5
O-H,[O]CNc1cccc(C(=O)O)c1 + [H] (hydrogen atom),445.2
C-N,O=C(O)c1c[c]ccc1 + [NH]CO,424.4
C-H,O=C(O)c1cccc(N[CH]O)c1 + [H] (hydrogen atom),392.1
N-H,O=C(O)c1cccc([N]CO)c1 + [H] (hydrogen atom),379.0
C-O,[CH2]Nc1cccc(C(=O)O)c1 + [OH] (hydroxyl radical),375.0
C-N,[NH]c1cccc(C(=O)O)c1 + [CH2]O,316.2